**Conformers, computed (gas phase, atoms numbered as in the SMILES, hydrogens last, ±0.1 kcal/mol)**

O=C(N[C@@H]1CCC[C@]2(C(=O)O)O[C@H]12)c1nnon1:

conformer: shape | relative energy (kcal/mol)
- 1: O1-C2-N3-C4 -4°; C2-N3-C4-C5 -96°; C7-C8-C9-O10 36°; C8-C9-O11-H27 6°; O1-C2-C14-N15 179°; hydrogen bond O11-H···O12 1.97 Å | 0.00
- 2: O1-C2-N3-C4 4°; C2-N3-C4-C5 -151°; C7-C8-C9-O10 36°; C8-C9-O11-H27 6°; O1-C2-C14-N15 3°; hydrogen bond O11-H···O12 1.97 Å | 0.13
- 3: O1-C2-N3-C4 -4°; C2-N3-C4-C5 -95°; C7-C8-C9-O10 15°; C8-C9-O11-H27 -178°; O1-C2-C14-N15 178° | 0.44
- 4: O1-C2-N3-C4 -1°; C2-N3-C4-C5 -83°; C7-C8-C9-O10 -171°; C8-C9-O11-H27 179°; O1-C2-C14-N15 178° | 0.64
- 5: O1-C2-N3-C4 -2°; C2-N3-C4-C5 -81°; C7-C8-C9-O10 -174°; C8-C9-O11-H27 179°; O1-C2-C14-N15 -2° | 0.80

C=C[C@@H](N/C=C/c1ccc(N)cc1)c1cccs1:

- 1: C1-C2-C3-N4 -6°; C2-C3-N4-C5 -84°; C3-N4-C5-C6 18°; C5-C6-C7-C8 14°; C9-C10-N11-H28 -157° | 0.00
- 2: C1-C2-C3-N4 119°; C2-C3-N4-C5 -174°; C3-N4-C5-C6 142°; C5-C6-C7-C8 -17°; C9-C10-N11-H28 -155° | 0.45
- 3: C1-C2-C3-N4 123°; C2-C3-N4-C5 -63°; C3-N4-C5-C6 -143°; C5-C6-C7-C8 -165°; C9-C10-N11-H28 -156° | 0.68
- 4: C1-C2-C3-N4 123°; C2-C3-N4-C5 -65°; C3-N4-C5-C6 -145°; C5-C6-C7-C8 175°; C9-C10-N11-H28 -155° | 1.31
- 5: C1-C2-C3-N4 9°; C2-C3-N4-C5 -166°; C3-N4-C5-C6 13°; C5-C6-C7-C8 158°; C9-C10-N11-H28 28° | 1.81

C=C[C@@H](N/C=C\c1ccc(N)cc1)c1cccs1:

- 1: C1-C2-C3-N4 117°; C2-C3-N4-C5 -173°; C3-N4-C5-C6 151°; C5-C6-C7-C8 34°; C9-C10-N11-H28 -156° | 0.00
- 2: C1-C2-C3-N4 -10°; C2-C3-N4-C5 -76°; C3-N4-C5-C6 -154°; C5-C6-C7-C8 149°; C9-C10-N11-H28 156° | 0.32
- 3: C1-C2-C3-N4 119°; C2-C3-N4-C5 -172°; C3-N4-C5-C6 153°; C5-C6-C7-C8 32°; C9-C10-N11-H28 -27° | 0.58
- 4: C1-C2-C3-N4 119°; C2-C3-N4-C5 -172°; C3-N4-C5-C6 150°; C5-C6-C7-C8 34°; C9-C10-N11-H28 -28° | 0.59